**Reaction energies (computed, isolated molecules, 298.15 K, from a machine-learned potential, ±4 kJ/mol)**

{"reaction": "ClC1CCCC(CCc2ccc3nnncc3c2)CC1 + chlorine (ClCl) ⇌ ClC1CCC(Cl)C(CCc2ccc3nnncc3c2)CC1 + hydrogen chloride (Cl)", "heat_of_reaction_kj_per_mol": -122.6}
{"reaction": "ClC1CCCC(CCc2ccc3nnncc3c2)CC1 + water (O) ⇌ OC1CCCC(CCc2ccc3nnncc3c2)CC1 + hydrogen chloride (Cl)", "heat_of_reaction_kj_per_mol": 24.3}
{"reaction": "ClC1CCCC(CCc2ccc3nnncc3c2)CC1 + chlorine (ClCl) ⇌ Clc1cc2nnncc2cc1CCC1CCCC(Cl)CC1 + hydrogen chloride (Cl)", "heat_of_reaction_kj_per_mol": -117.8}
{"reaction": "ClC1CCCC(CCc2ccc3nnncc3c2)CC1 + chlorine (ClCl) ⇌ ClC1CCCC(C(Cl)Cc2ccc3nnncc3c2)CC1 + hydrogen chloride (Cl)", "heat_of_reaction_kj_per_mol": -128.2}
{"reaction": "COC(CO)=NCSC + methane (C) ⇌ ethanol (CCO) + COC=NCSC", "heat_of_reaction_kj_per_mol": 23.2}
{"reaction": "COC(CO)=NCSC ⇌ COC(C=O)=NCSC + hydrogen ([H][H])", "heat_of_reaction_kj_per_mol": 92.7}
{"reaction": "COC(CO)=NCSC + hydrogen ([H][H]) ⇌ COC(CO)NCSC", "heat_of_reaction_kj_per_mol": -68.3}
{"reaction": "COC(CO)=NCSC + methane (C) ⇌ methanol (CO) + COC(C)=NCSC", "heat_of_reaction_kj_per_mol": 14.4}
{"reaction": "CCC1(N(C)C)CNCC(S)C1S(N)(=O)=O + chlorine (ClCl) ⇌ CCC1(N(C)C)C(Cl)NCC(S)C1S(N)(=O)=O + hydrogen chloride (Cl)", "heat_of_reaction_kj_per_mol": -135.4}
{"reaction": "CCC1(N(C)C)CNCC(S)C1S(N)(=O)=O + chlorine (ClCl) ⇌ CCC1(N(C)C)CNC(Cl)C(S)C1S(N)(=O)=O + hydrogen chloride (Cl)", "heat_of_reaction_kj_per_mol": -138.2}
{"reaction": "CCC1(N(C)C)CNCC(S)C1S(N)(=O)=O + methane (C) ⇌ ethane (CC) + CN(C)C1(C)CNCC(S)C1S(N)(=O)=O", "heat_of_reaction_kj_per_mol": -2.0}